**Deprotonation enthalpies of O=CCC(C=O)CCO (calculated, isolated molecules, 298.15 K, machine-learned potential, ±0.02 eV)**

ion formed         atom  deprotonation enthalpy (eV)
O=C[CH-]C(C=O)CCO  C     14.849
O=CC[C-](C=O)CCO   C     15.052